# Proton affinities (calculated, gas phase, 298.15 K, from a machine-learned potential, ±0.5 kcal/mol)

## CSCC(=O)NCBr

| ion formed | atom | proton affinity (kcal/mol) |
| --- | --- | --- |
| CSCC(=[OH+])NCBr | O | 207.2 |

## O=C(CB(O)O)N=CCc1ccccc1

| ion formed | atom | proton affinity (kcal/mol) |
| --- | --- | --- |
| O=C(CB(O)O)[NH+]=CCc1ccccc1 | N | 224.3 |
| OB(O)CC(=[OH+])N=CCc1ccccc1 | O | 212.7 |